Enthalpies of homolysis (calculated, gas phase, 298.15 K, machine-learned potential, ±2 kJ/mol)

**NCC1CCC(=O)CC1**

bond,radicals formed,enthalpy of homolysis (kJ/mol)
N-H,[NH]CC1CCC(=O)CC1 + [H],415.2
C-H,NCC1[CH]CC(=O)CC1 + [H],414.3
C-H,NC[C]1CCC(=O)CC1 + [H],409.6
C-H,N[CH]C1CCC(=O)CC1 + [H],385.8
C-H,NCC1C[CH]C(=O)CC1 + [H],382.0
C-N,[NH2] + [CH2]C1CCC(=O)CC1,358.8
C-C,[CH2]N + O=C1CC[CH]CC1,342.5

**NCC1CCCCC1=O**

bond,radicals formed,enthalpy of homolysis (kJ/mol)
N-H,[NH]CC1CCCCC1=O + [H],419.7
C-H,NCC1C[CH]CCC1=O + [H],415.8
C-H,NCC1[CH]CCCC1=O + [H],413.9
C-H,NCC1CC[CH]CC1=O + [H],413.3
C-H,N[CH]C1CCCCC1=O + [H],386.1
C-H,NCC1CCC[CH]C1=O + [H],384.8
C-H,NC[C]1CCCCC1=O + [H],375.8
C-N,[NH2] + [CH2]C1CCCCC1=O,364.8
C-C,[CH2]N + O=C1[CH]CCCC1,315.0

**O=C1CCC(Br)CC1**

bond,radicals formed,enthalpy of homolysis (kJ/mol)
C-H,O=C1CC[C](Br)CC1 + [H],411.9
C-H,O=C1C[CH]C(Br)CC1 + [H],401.1
C-H,O=C1[CH]CC(Br)CC1 + [H],386.8
C-Br,O=C1CC[CH]CC1 + [Br],300.9

**O=C1CCC(CO)CC1**

bond,radicals formed,enthalpy of homolysis (kJ/mol)
O-H,[O]CC1CCC(=O)CC1 + [H],438.8
C-H,O=C1C[CH]C(CO)CC1 + [H],414.0
C-H,O=C1CC[C](CO)CC1 + [H],413.2
C-H,O=C1CCC([CH]O)CC1 + [H],398.7
C-O,[CH2]C1CCC(=O)CC1 + [OH],394.7
C-H,O=C1[CH]CC(CO)CC1 + [H],382.6
C-C,O=C1CC[CH]CC1 + [CH2]O,360.6

**O=C1CCC(Cl)CC1**

bond,radicals formed,enthalpy of homolysis (kJ/mol)
C-H,O=C1C[CH]C(Cl)CC1 + [H],409.3
C-H,O=C1CC[C](Cl)CC1 + [H],407.7
C-H,O=C1[CH]CC(Cl)CC1 + [H],386.3
C-Cl,O=C1CC[CH]CC1 + [Cl],359.4

**O=C1CCC(O)CC1**

bond,radicals formed,enthalpy of homolysis (kJ/mol)
O-H,[O]C1CCC(=O)CC1 + [H],445.1
C-H,O=C1C[CH]C(O)CC1 + [H],414.6
C-O,O=C1CC[CH]CC1 + [OH],401.9
C-H,O=C1CC[C](O)CC1 + [H],397.0
C-H,O=C1[CH]CC(O)CC1 + [H],385.2

**O=C1CCC(O)CC1F**

bond,radicals formed,enthalpy of homolysis (kJ/mol)
O-H,[O]C1CCC(=O)C(F)C1 + [H],447.9
C-F,O=C1[CH]CC(O)CC1 + [F],431.5
C-H,O=C1CCC(O)[CH]C1F + [H],419.9
C-H,O=C1C[CH]C(O)CC1F + [H],418.7
C-O,O=C1CC[CH]CC1F + [OH],400.4
C-H,O=C1CC[C](O)CC1F + [H],397.7
C-H,O=C1[CH]CC(O)CC1F + [H],387.7
C-H,O=C1CCC(O)C[C]1F + [H],371.0

**O=C1CCC(S)CC1S**

bond,radicals formed,enthalpy of homolysis (kJ/mol)
C-H,O=C1C[CH]C(S)CC1S + [H],410.0
C-H,O=C1CCC(S)[CH]C1S + [H],409.2
C-H,O=C1CC[C](S)CC1S + [H],389.5
C-H,O=C1[CH]CC(S)CC1S + [H],385.4
S-H,O=C1CCC(S)CC1[S] + [H],367.0
S-H,O=C1CCC([S])CC1S + [H],366.0
C-H,O=C1CCC(S)C[C]1S + [H],333.8
C-S,O=C1CC[CH]CC1S + [SH],310.2
C-S,O=C1[CH]CC(S)CC1 + [SH],275.4